# Geometry (calculated, gas phase, Å, at the energy minimum)

## C#Cc1nn[nH]c1/C(=C\[C@@H]1CNCC[C@@H]1Br)[Si](C)(C)C, C14H21BrN4Si

Rotational constants (GHz): 0.335, 0.181, 0.148

41
C#Cc1nn[nH]c1/C(=C\[C@@H]1CNCC[C@@H]1Br)[Si](C)(C)C C14H21BrN4Si
Br -2.8523 -2.1650 -0.8384
C -1.9472 -0.5980 -1.6286
N -3.4612 1.7354 -0.6798
C 0.8141 -0.0347 0.6640
H -3.1026 0.2949 0.7713
H -3.3707 -0.5470 -3.2431
H 3.8781 -0.9396 0.4819
H -0.8382 1.0981 -1.0974
C 3.2960 -1.7371 0.9469
H -4.6277 1.4587 -2.3789
H 1.3781 -2.9978 3.2880
H -4.6428 0.1271 -1.2341
H -0.9061 -1.1875 0.9479
H 3.1945 0.7962 2.8873
C 2.4604 0.0749 3.2508
H -2.1182 1.7474 0.9089
C -0.4665 -0.3588 0.4022
N 2.0631 2.1128 0.5578
H -2.9842 2.5187 -1.1103
C -2.5377 1.0346 0.1992
C 1.7852 1.2809 -1.3887
C -1.3916 0.3297 -0.5478
H -0.0678 -2.0008 3.1503
H 2.9654 -2.4107 0.1557
C 1.4843 1.0554 -0.0567
C 1.1758 -0.2153 -3.4574
C -2.9234 0.1421 -2.5267
N 2.5001 2.4460 -1.4948
Si 1.8402 -1.0407 1.8800
N 2.6599 2.9475 -0.3115
H 2.0596 2.3354 1.5385
H 0.9467 -0.8201 -4.2998
C 1.4596 0.4765 -2.5102
H -2.3394 0.8768 -3.0915
H -1.1365 -1.0434 -2.1959
H 3.9608 -2.2926 1.6101
C -3.9990 0.8632 -1.7186
H 0.4044 -3.0627 1.8207
H 2.9573 -0.5205 4.0190
H 1.6453 0.6172 3.7328
C 0.7842 -2.3974 2.5969

## C#Cc1nn[nH]c1/C(=C\[C@@H]1CNCC[C@H]1Br)[Si](C)(C)C, C14H21BrN4Si

Rotational constants (GHz): 0.313, 0.209, 0.182

41
C#Cc1nn[nH]c1/C(=C\[C@@H]1CNCC[C@H]1Br)[Si](C)(C)C C14H21BrN4Si
N 0.4681 2.9251 1.7708
H -3.3640 1.9708 -1.0720
C 0.6437 1.0199 0.6106
Br -2.2276 -0.4136 2.6403
C 3.0437 -0.8125 2.2911
C -1.7636 -0.7764 -0.1724
H 2.3751 -1.2482 3.0352
H 2.0392 -3.2561 -0.7403
H 4.6149 -0.7347 -0.5556
H 1.6796 -3.5014 0.9732
C 1.0374 2.1331 -1.6129
C 1.2382 2.1196 -2.8028
C 2.3630 -3.0186 0.2737
C -1.9372 -0.2273 -1.5987
H -2.3795 -1.6764 -0.1036
H 3.0988 0.2624 2.4709
C -0.3295 -1.1830 0.0512
H -4.3955 -0.3890 0.5657
H -4.9413 1.1864 -1.2484
C 0.7987 2.1181 -0.2153
H 3.2783 -0.5870 -1.7028
C -3.8092 0.5241 0.4569
C -2.3577 0.2399 0.7926
H -1.5488 -0.9552 -2.3111
H 0.2343 1.1131 2.6880
N -3.3503 -0.0078 -1.8658
H 1.4231 2.1228 -3.8481
Si 2.4550 -1.1775 0.5562
N 0.4672 1.5814 1.8268
C 3.5931 -0.3727 -0.6812
H 4.0404 -1.2250 2.4555
C 0.7359 -0.4297 0.3733
H -1.7904 1.1672 0.7963
H -4.2074 1.2733 1.1398
C -3.8994 1.0133 -0.9836
H 3.6036 0.7114 -0.5601
N 0.6771 3.2594 0.5364
H -1.3352 0.6877 -1.6955
H -0.1457 -2.2390 -0.1196
H 3.3501 -3.4614 0.4165
H -3.4764 0.2634 -2.8312

## C#Cc1nn[nH]c1C(=O)[C@@](C)(N)Sc1n[nH]nc1O[C@@H](F)C(F)F, C11H10F3N7O2S

Rotational constants (GHz): 0.276, 0.233, 0.161

34
C#Cc1nn[nH]c1C(=O)[C@@](C)(N)Sc1n[nH]nc1O[C@@H](F)C(F)F C11H10F3N7O2S
C 1.7014 -1.3116 -2.3372
H -2.4570 -3.6123 -2.1607
F 3.2544 -1.3538 -0.6046
C -0.4855 -1.3988 -1.5514
C -1.4880 0.2740 1.5142
H 1.6837 -2.4001 -2.3352
O 0.7074 -0.7714 -1.5286
H -1.9889 -1.8393 1.5055
N -0.6944 -2.5854 -2.0930
H 2.6385 -0.0932 1.3210
C 0.9467 2.4562 0.6622
F 1.5339 -0.8737 -3.6151
C -0.0965 3.3778 0.3941
C 0.9428 1.1392 1.1087
C -0.9200 4.2130 0.1163
H 3.0278 0.3071 -1.6981
C -1.6773 -0.9079 -0.9851
H -3.2846 -0.7534 2.0381
S -1.9767 0.6314 -0.2326
N -1.7504 1.5212 2.2061
C 0.0143 0.0454 1.4736
N 2.2444 2.8221 0.4279
C 3.0206 -0.7763 -1.8106
H -1.5615 1.4090 3.1949
C -2.2124 -0.9374 2.0684
N 2.2555 0.8156 1.1113
H -1.9001 -1.0994 3.1007
O 0.4849 -1.0523 1.7045
H -2.7259 1.7758 2.1097
N -1.9877 -2.7832 -1.8437
F 4.0050 -1.1556 -2.6448
N -2.6226 -1.8343 -1.1969
H -1.6575 4.9384 -0.1217
N 3.0258 1.8131 0.7022